**Enthalpies of homolysis, calculated (gas phase, 298.15 K, ±0.5 kcal/mol)**

**C=CC1CCCC(C(F)(F)F)O1**

| bond | radicals formed | enthalpy of homolysis (kcal/mol) |
| --- | --- | --- |
| C-F | C=CC1CCCC([C](F)F)O1 + fluorine atom, [F] | 127.6 |
| C-H | [CH]=CC1CCCC(C(F)(F)F)O1 + hydrogen atom, [H] | 111.6 |
| C-H | C=[C]C1CCCC(C(F)(F)F)O1 + hydrogen atom, [H] | 109.9 |
| C-H | C=CC1CC[CH]C(C(F)(F)F)O1 + hydrogen atom, [H] | 101.4 |
| C-H | C=CC1[CH]CCC(C(F)(F)F)O1 + hydrogen atom, [H] | 101.2 |
| C-H | C=CC1C[CH]CC(C(F)(F)F)O1 + hydrogen atom, [H] | 99.4 |
| C-C | vinyl radical, [CH]=C + FC(F)(F)C1CCC[CH]O1 | 98.8 |
| C-C | C=CC1CCC[CH]O1 + F[C](F)F | 96.2 |
| C-H | C=CC1CCC[C](C(F)(F)F)O1 + hydrogen atom, [H] | 95.8 |
| C-H | C=C[C]1CCCC(C(F)(F)F)O1 + hydrogen atom, [H] | 82.5 |

**C=CC1CCCC(C=C)O1**

| bond | radicals formed | enthalpy of homolysis (kcal/mol) |
| --- | --- | --- |
| C-H | [CH]=CC1CCCC(C=C)O1 + hydrogen atom, [H] | 111.5 |
| C-H | C=[C]C1CCCC(C=C)O1 + hydrogen atom, [H] | 109.6 |
| C-H | C=CC1[CH]CCC(C=C)O1 + hydrogen atom, [H] | 101.2 |
| C-H | C=CC1C[CH]CC(C=C)O1 + hydrogen atom, [H] | 99.1 |
| C-C | vinyl radical, [CH]=C + C=CC1CCC[CH]O1 | 98.3 |
| C-H | C=C[C]1CCCC(C=C)O1 + hydrogen atom, [H] | 82.6 |